# Calculated vibrations (gas phase, harmonic)

## Cc1[nH]nnc1OCN(CN)CSc1ncccc1NOC(N)=O, C12H18N8O3S

Harmonic vibrations (cm^-1): 10, 14, 20, 33, 36, 39, 53, 70, 86, 92, 118, 133, 143, 165, 170, 195, 229, 238, 249, 260, 282, 301, 308, 344, 361, 384, 400, 426, 452, 461, 473, 536, 543, 573, 576, 586, 598, 607, 635, 658, 694, 714, 731, 739, 752, 756, 769, 773, 804, 826, 888, 892, 899, 921, 931, 945, 963, 986, 990, 1020, 1037, 1069, 1070, 1083, 1107, 1118, 1118, 1132, 1154, 1187, 1199, 1216, 1227, 1265, 1272, 1287, 1313, 1318, 1324, 1347, 1352, 1372, 1376, 1387, 1405, 1424, 1430, 1438, 1480, 1484, 1491, 1495, 1498, 1503, 1512, 1547, 1583, 1616, 1634, 1647, 1661, 1846, 2988, 3030, 3044, 3088, 3089, 3109, 3136, 3143, 3162, 3182, 3209, 3222, 3469, 3540, 3614, 3649, 3662, 3757
Zero-point energy: 207.2 kcal/mol
Entropy at 298.15 K (vibrations below 60 cm^-1 counted as 60): 694.4 J/(mol K)
Rotational constants (GHz): 0.441, 0.091, 0.082

## CP(C)C[C@H](N)C(F)(F)F, C5H11F3NP

Harmonic vibrations (cm^-1): 43, 68, 100, 120, 195, 199, 223, 231, 254, 258, 290, 305, 345, 417, 479, 567, 575, 669, 698, 725, 758, 795, 824, 838, 888, 924, 933, 972, 995, 1105, 1155, 1173, 1212, 1257, 1288, 1314, 1328, 1330, 1390, 1417, 1460, 1469, 1472, 1478, 1488, 1667, 3021, 3024, 3025, 3070, 3094, 3110, 3111, 3127, 3147, 3505, 3596
Zero-point energy: 103.7 kcal/mol
Entropy at 298.15 K (vibrations below 60 cm^-1 counted as 60): 452.7 J/(mol K)
Rotational constants (GHz): 2.137, 0.576, 0.517

## CC(=O)NCN(C)C(=O)CB(O)O, C6H13BN2O4

Harmonic vibrations (cm^-1): 19, 27, 54, 58, 74, 81, 118, 145, 164, 186, 240, 291, 327, 366, 416, 429, 450, 487, 511, 575, 593, 615, 629, 647, 683, 814, 838, 846, 861, 909, 1002, 1010, 1036, 1061, 1074, 1123, 1146, 1150, 1159, 1179, 1246, 1273, 1286, 1369, 1406, 1411, 1417, 1428, 1452, 1461, 1467, 1481, 1493, 1504, 1517, 1535, 1551, 1668, 1743, 3030, 3040, 3061, 3091, 3104, 3127, 3144, 3154, 3160, 3167, 3564, 3643, 3854
Zero-point energy: 133.3 kcal/mol
Entropy at 298.15 K (vibrations below 60 cm^-1 counted as 60): 517.3 J/(mol K)
Rotational constants (GHz): 1.637, 0.358, 0.330

## CC(C)c1nc(N)c[nH]1, C6H11N3

Harmonic vibrations (cm^-1): 21, 117, 171, 188, 229, 267, 289, 315, 392, 399, 490, 505, 624, 640, 673, 727, 750, 785, 907, 934, 977, 1003, 1018, 1095, 1102, 1134, 1141, 1196, 1247, 1311, 1338, 1384, 1401, 1418, 1427, 1492, 1498, 1505, 1508, 1516, 1575, 1630, 1658, 3025, 3038, 3039, 3115, 3117, 3125, 3129, 3286, 3554, 3655, 3680
Zero-point energy: 108.3 kcal/mol
Entropy at 298.15 K (vibrations below 60 cm^-1 counted as 60): 394.2 J/(mol K)
Rotational constants (GHz): 3.320, 1.040, 0.954